Proton affinities of CN(C=O)CC(F)F (computed, gas phase, 298.15 K, from a machine-learned potential, ±0.02 eV):

ion formed: atom; proton affinity (eV)
CN(C=[OH+])CC(F)F: O; 8.971